Computed conformers (isolated molecules, atoms numbered as in the SMILES, hydrogens last, machine-learned potential, ±0.4 kJ/mol)

**CC#Cc1nccc(C(C)C)n1**

conformer,shape,ΔE (kJ/mol)
1,C7-C8-C9-C10 119°,0.0
2,C7-C8-C9-C10 -62°,3.6

**CC#Cc1nccc(CC(=O)O)n1**

conformer,shape,ΔE (kJ/mol)
1,C7-C8-C9-C10 133°; C8-C9-C10-O11 -142°; C9-C10-O12-H21 -9°; hydrogen bond O12-H···N13 1.82 Å,0.0
2,C7-C8-C9-C10 59°; C8-C9-C10-O11 -15°; C9-C10-O12-H21 179°,5.5
3,C7-C8-C9-C10 -59°; C8-C9-C10-O11 13°; C9-C10-O12-H21 -179°,5.6
4,C7-C8-C9-C10 -63°; C8-C9-C10-O11 15°; C9-C10-O12-H21 -178°,5.6
5,C7-C8-C9-C10 83°; C8-C9-C10-O11 127°; C9-C10-O12-H21 -179°,9.4